# Computed binding of pairs of molecules (gas phase, best geometry found, against the relaxed molecules far apart, machine-learned potential, ±0.1 kcal/mol)

pair	energy gained on contact (kcal/mol)	closest contact
C[C@@](N)(O)[SiH3] with CC (ethane)	1.7	H···H 2.31 Å
O=C[O-] (formate) with CBr (bromomethane)	13.1	O···H 2.24 Å